**Computed geometry and vibrations (isolated molecules, Å, at the energy minimum)**

CCc1c(SC)cc(/C=N\O)cc1C(=O)OC1(CCO)CCCC1, C18H25NO4S:

Frequencies (harmonic, cm-1): 16, 23, 31, 41, 45, 62, 76, 87, 102, 118, 123, 131, 147, 159, 170, 197, 198, 210, 222, 232, 244, 256, 277, 289, 312, 330, 343, 363, 402, 420, 424, 440, 446, 466, 480, 499, 528, 572, 630, 645, 652, 701, 721, 747, 755, 771, 797, 807, 811, 830, 833, 858, 878, 880, 900, 918, 922, 933, 937, 958, 974, 976, 979, 982, 991, 1001, 1045, 1061, 1079, 1088, 1091, 1097, 1129, 1139, 1163, 1212, 1216, 1236, 1236, 1242, 1250, 1261, 1271, 1274, 1281, 1315, 1318, 1329, 1340, 1346, 1354, 1357, 1358, 1361, 1378, 1390, 1406, 1407, 1449, 1459, 1471, 1478, 1479, 1482, 1497, 1498, 1500, 1501, 1506, 1519, 1524, 1525, 1602, 1634, 1691, 1761, 3015, 3044, 3044, 3045, 3046, 3048, 3056, 3059, 3064, 3067, 3095, 3110, 3114, 3118, 3123, 3132, 3135, 3141, 3146, 3147, 3160, 3203, 3284, 3837, 3856
Zero-point energy: 257.3 kcal/mol
Entropy at 298.15 K (vibrations below 60 cm^-1 counted as 60): 708.4 J/(mol K)
Rotational constants (GHz): 0.297, 0.150, 0.114

49
C18H25NO4S
H 1.31 2.87 0.45
C -2.91 -0.99 -1.68
C -0.84 0.23 -2.06
C 1.13 -0.84 3.58
H -4.25 -1.47 -4.21
H 2.77 3.81 0.76
C -2.11 -0.20 -2.50
H 3.07 -1.06 0.82
H 0.06 -0.97 3.39
C 0.03 1.06 -2.97
C -0.44 -0.15 -0.77
N -3.38 -2.73 1.52
H -4.36 -2.45 -0.16
C -3.43 -2.21 0.35
C -2.49 -1.37 -0.40
H -4.64 -0.07 -5.22
H -4.93 0.01 -3.47
H -2.34 -2.92 3.04
H 0.70 1.68 -2.37
H -0.91 -1.18 1.04
H 1.55 -0.41 -3.37
H 0.21 -0.44 -4.53
H -0.61 1.74 -3.53
C -4.27 -0.38 -4.24
H 2.37 0.91 3.94
O 0.84 0.44 1.08
C 2.07 0.58 1.86
O -2.20 -2.45 2.21
C -1.26 -0.92 0.05
H 3.79 -0.56 2.35
C 0.91 0.22 -0.24
C 2.84 -0.73 1.83
C 1.55 0.61 3.30
H 1.02 4.30 2.23
H 3.43 1.55 0.52
C 2.89 1.79 1.43
S -2.62 0.31 -4.11
C 0.85 0.21 -3.93
H 2.56 -2.45 3.14
H 1.30 -1.10 4.63
C 2.10 3.06 1.18
H 1.42 0.84 -4.61
O 1.92 0.28 -0.90
O 1.55 3.51 2.41
H 3.62 1.99 2.22
C 1.96 -1.72 2.62
H -3.87 -1.33 -2.03
H 1.31 -2.26 1.94
H 0.75 1.34 3.42

CCc1c(SC)ccc2ncnnc12, C10H11N3S:

Frequencies (harmonic, cm-1): 41, 66, 80, 106, 166, 193, 219, 232, 275, 282, 321, 341, 375, 423, 480, 521, 534, 573, 602, 654, 702, 719, 748, 790, 808, 860, 886, 917, 960, 974, 981, 983, 991, 1029, 1070, 1091, 1116, 1152, 1176, 1226, 1276, 1296, 1315, 1358, 1360, 1405, 1410, 1437, 1445, 1481, 1495, 1496, 1506, 1513, 1520, 1543, 1602, 1634, 3040, 3049, 3055, 3109, 3123, 3129, 3142, 3150, 3205, 3207, 3225
Zero-point energy: 123.2 kcal/mol
Entropy at 298.15 K (vibrations below 60 cm^-1 counted as 60): 468.1 J/(mol K)
Rotational constants (GHz): 1.167, 0.455, 0.338

25
C10H11N3S
S -0.99 2.42 0.29
C -0.80 0.35 -1.91
H 0.02 1.27 -3.69
C 0.57 -0.91 2.02
H 0.06 1.03 2.66
C 0.36 0.94 -2.71
H 0.80 1.79 -2.20
N 1.10 -3.06 1.09
C -0.38 0.78 0.55
N 0.19 -2.24 -1.40
H -1.38 4.13 1.81
H -1.60 1.09 -1.82
C -0.97 3.13 1.94
H -1.20 -0.51 -2.44
N 0.65 -3.44 -1.23
H 1.14 0.19 -2.86
C 0.62 -1.81 0.93
C 0.15 -1.38 -0.33
C -0.36 -0.07 -0.54
H -1.59 2.57 2.62
H 0.05 3.22 2.32
C 0.09 0.35 1.82
H 1.46 -4.81 0.08
C 1.09 -3.80 0.01
H 0.93 -1.24 2.98

CCc1c([N+](=O)[O-])nc(C(C)C)n1/C=C(/C)COc1nnno1, C13H18N6O4:

Frequencies (harmonic, cm-1): 18, 24, 38, 40, 55, 62, 76, 77, 86, 91, 134, 140, 167, 178, 210, 221, 229, 239, 249, 270, 274, 289, 312, 336, 353, 374, 396, 418, 436, 454, 487, 504, 598, 635, 652, 674, 683, 696, 731, 739, 749, 774, 784, 795, 820, 844, 851, 885, 924, 937, 978, 980, 985, 997, 1016, 1046, 1058, 1072, 1087, 1092, 1113, 1140, 1142, 1147, 1195, 1231, 1245, 1284, 1314, 1320, 1335, 1345, 1363, 1368, 1401, 1403, 1408, 1411, 1419, 1422, 1426, 1429, 1452, 1463, 1482, 1486, 1489, 1491, 1498, 1500, 1502, 1508, 1514, 1517, 1569, 1577, 1623, 1628, 1729, 3036, 3038, 3039, 3040, 3058, 3067, 3085, 3105, 3108, 3113, 3115, 3126, 3130, 3134, 3138, 3138, 3150, 3172
Zero-point energy: 203.0 kcal/mol
Entropy at 298.15 K (vibrations below 60 cm^-1 counted as 60): 670.9 J/(mol K)
Rotational constants (GHz): 0.313, 0.213, 0.164

41
C13H18N6O4
C 1.08 -1.09 -0.42
N 1.33 -1.25 -1.69
H -2.13 1.23 3.19
H 1.89 3.15 -0.47
H 3.11 -2.92 1.64
H -0.55 2.49 -0.63
C 1.37 -2.12 0.63
C 0.24 0.73 1.09
H -0.26 -3.46 0.07
C -3.44 0.34 0.46
H 0.89 -1.81 1.56
H 0.97 4.30 -1.45
H -1.42 -1.15 0.33
O 1.02 1.32 -4.07
O 1.43 -0.79 -4.38
N 0.61 0.18 -0.16
H -1.59 -1.70 2.01
H -0.40 2.43 -2.38
H 0.84 1.56 1.44
C 1.32 3.27 -1.39
O -4.69 0.74 0.50
H 1.99 3.09 -2.23
N -2.75 0.80 -0.54
C -1.10 0.86 3.16
H -0.43 1.68 3.40
C 1.03 -0.05 -2.26
H 1.27 -3.77 -0.75
H -1.01 0.10 3.94
H 1.07 -4.24 0.94
C 0.83 -3.48 0.20
C -0.78 0.28 1.82
N -4.79 1.59 -0.67
H 3.38 -2.48 -0.05
C 0.14 2.30 -1.44
C 0.58 0.88 -1.35
O -3.05 -0.47 1.41
N -3.67 1.58 -1.21
N 1.17 0.16 -3.67
C -1.65 -0.85 1.35
H 3.27 -1.22 1.18
C 2.88 -2.19 0.87

CCc1c([N+](=O)[O-])nc(C(C)C)n1/C=C(\C)COc1nnno1, C13H18N6O4:

Frequencies (harmonic, cm-1): 21, 30, 37, 39, 55, 61, 72, 76, 83, 93, 132, 152, 171, 175, 203, 212, 222, 223, 249, 265, 282, 306, 313, 340, 352, 371, 392, 428, 454, 458, 486, 510, 601, 636, 650, 674, 684, 694, 729, 732, 747, 775, 784, 794, 824, 844, 866, 885, 924, 935, 978, 981, 986, 994, 1010, 1046, 1061, 1065, 1081, 1090, 1115, 1138, 1143, 1150, 1195, 1237, 1250, 1290, 1296, 1315, 1336, 1339, 1367, 1385, 1390, 1402, 1404, 1405, 1412, 1423, 1425, 1436, 1449, 1462, 1486, 1488, 1491, 1494, 1496, 1500, 1504, 1508, 1509, 1514, 1574, 1577, 1621, 1625, 1731, 3034, 3034, 3036, 3044, 3048, 3057, 3090, 3100, 3106, 3111, 3120, 3126, 3132, 3136, 3140, 3141, 3155, 3185
Zero-point energy: 203.0 kcal/mol
Entropy at 298.15 K (vibrations below 60 cm^-1 counted as 60): 672.1 J/(mol K)
Rotational constants (GHz): 0.386, 0.179, 0.134

41
C13H18N6O4
H 2.44 -3.53 1.70
H -1.86 -0.45 -0.37
N -2.86 2.11 -1.09
H 0.15 2.40 1.84
H 0.16 1.00 2.90
C 1.97 -1.16 -1.52
C -2.60 2.96 -0.13
H 0.15 2.67 -2.89
C 0.20 0.55 -2.48
N -2.95 2.92 -2.19
C 0.65 1.98 -2.20
O 2.82 -0.40 -3.48
C 0.82 -0.42 -1.53
C 0.73 -2.21 1.67
C -0.97 -0.15 0.15
N 2.13 -1.89 -0.37
H -0.61 -3.73 2.44
H 0.06 -4.10 0.84
C 1.08 -1.60 0.35
C -1.02 0.76 1.13
H -1.23 -2.91 1.01
O 3.87 -2.00 -2.46
H 0.40 2.28 -1.18
C -0.33 -3.30 1.48
H 0.31 -1.43 2.31
O -2.42 2.72 1.14
N -2.76 4.13 -1.94
H -3.17 0.79 1.01
C 0.17 1.31 1.86
N 2.96 -1.20 -2.56
H 1.11 0.98 1.41
H 1.71 -3.23 3.29
H 2.72 -2.00 2.52
H -2.51 1.32 2.58
C -2.36 1.31 1.50
H 1.72 2.07 -2.34
O -2.51 4.21 -0.52
H -0.89 0.48 -2.40
H 0.48 0.26 -3.49
C 1.98 -2.78 2.34
N 0.25 -0.71 -0.31

CCc1c([N+](=O)[O-])nc2cc(F)c(N)cc2c1N(/C=N/O)CCN, C14H17FN6O3:

Frequencies (harmonic, cm-1): 33, 44, 48, 55, 64, 70, 74, 122, 126, 139, 153, 174, 174, 197, 206, 221, 238, 259, 270, 292, 299, 306, 316, 326, 337, 344, 369, 385, 411, 428, 438, 460, 485, 495, 518, 547, 574, 621, 634, 675, 682, 711, 726, 752, 771, 786, 808, 813, 835, 847, 858, 879, 899, 900, 915, 950, 972, 981, 991, 1065, 1087, 1099, 1109, 1118, 1136, 1175, 1183, 1186, 1232, 1271, 1277, 1287, 1304, 1311, 1335, 1349, 1357, 1374, 1384, 1400, 1418, 1420, 1427, 1428, 1460, 1481, 1491, 1495, 1504, 1508, 1509, 1517, 1560, 1599, 1614, 1632, 1650, 1668, 1690, 1694, 3010, 3046, 3070, 3078, 3083, 3114, 3127, 3134, 3144, 3149, 3188, 3227, 3506, 3584, 3590, 3695, 3854
Zero-point energy: 200.7 kcal/mol
Entropy at 298.15 K (vibrations below 60 cm^-1 counted as 60): 668.5 J/(mol K)
Rotational constants (GHz): 0.260, 0.212, 0.142

41
C14H17FN6O3
C -0.45 -2.94 2.03
H 1.14 0.61 1.95
H -2.94 0.46 -2.36
H -0.88 -3.93 2.05
H 2.21 -0.43 -0.11
C -1.42 -0.37 -1.14
C -1.86 -1.70 -0.98
C -1.86 0.48 -2.31
H 3.00 1.96 -1.59
C -0.57 0.09 -0.15
N -0.05 1.40 -0.20
H -1.62 -0.99 -3.91
H 0.68 1.28 -2.14
H -1.05 1.93 1.56
N 1.93 -0.93 3.98
H -0.18 -0.03 -3.61
H 0.81 2.87 -1.36
H -1.56 1.51 -2.11
N 0.36 3.34 1.00
C -0.28 2.24 0.86
C -0.77 -2.06 0.96
O -0.15 4.02 2.14
H 2.59 1.93 0.12
N -1.58 -2.53 -0.01
C 0.69 -0.37 1.96
C 2.36 1.48 -0.85
N -2.78 -2.27 -1.98
C 1.01 -1.23 2.99
H -1.57 0.68 -4.44
O -2.39 -3.24 -2.61
C -0.21 -0.76 0.94
C 0.40 -2.52 2.99
H 3.59 -0.15 -0.91
N 2.60 0.04 -0.92
H 2.06 0.05 4.16
C -1.27 0.00 -3.64
H 0.36 4.83 2.14
O -3.87 -1.73 -2.11
H 1.86 -1.49 4.81
C 0.92 1.80 -1.22
F 0.72 -3.32 4.02